## Calculated vibrations (gas phase, harmonic)

### OB(O)[C@@H](c1ccccc1)c1ccc(Cl)cc1, C13H12BClO2

Harmonic vibrations (cm^-1): 22, 27, 40, 47, 70, 103, 143, 199, 240, 270, 298, 327, 347, 409, 414, 430, 482, 490, 535, 551, 582, 625, 626, 643, 671, 700, 712, 732, 766, 805, 839, 848, 858, 872, 888, 934, 967, 985, 987, 1005, 1019, 1030, 1034, 1047, 1052, 1100, 1121, 1122, 1167, 1176, 1199, 1204, 1205, 1231, 1272, 1306, 1324, 1343, 1359, 1373, 1434, 1442, 1486, 1528, 1532, 1615, 1630, 1641, 1651, 3039, 3160, 3171, 3175, 3180, 3186, 3195, 3207, 3210, 3210, 3832, 3852
Zero-point energy: 140.9 kcal/mol
Entropy at 298.15 K (vibrations below 60 cm^-1 counted as 60): 520.8 J/(mol K)
Rotational constants (GHz): 0.681, 0.240, 0.202

### OB(O)[C@@H](c1ccccc1)c1ccco1, C11H11BO3

Harmonic vibrations (cm^-1): 21, 47, 58, 85, 93, 148, 219, 264, 298, 317, 334, 409, 471, 519, 526, 596, 608, 625, 648, 671, 699, 710, 738, 742, 790, 816, 837, 858, 866, 881, 899, 929, 943, 988, 1004, 1018, 1030, 1038, 1052, 1083, 1102, 1105, 1160, 1172, 1177, 1195, 1207, 1230, 1254, 1293, 1331, 1364, 1374, 1418, 1450, 1484, 1531, 1554, 1630, 1643, 1650, 3064, 3177, 3183, 3192, 3200, 3208, 3258, 3269, 3292, 3823, 3849
Zero-point energy: 128.3 kcal/mol
Entropy at 298.15 K (vibrations below 60 cm^-1 counted as 60): 475.1 J/(mol K)
Rotational constants (GHz): 0.875, 0.478, 0.364

### O[C@@H](CCl)c1ccccc1, C8H9ClO

Harmonic vibrations (cm^-1): 33, 90, 102, 228, 245, 268, 365, 406, 410, 505, 529, 616, 627, 709, 740, 782, 838, 863, 892, 936, 992, 1009, 1018, 1039, 1050, 1096, 1127, 1173, 1196, 1200, 1223, 1252, 1282, 1336, 1358, 1379, 1432, 1474, 1489, 1534, 1635, 1656, 3017, 3093, 3165, 3168, 3184, 3194, 3205, 3212, 3798
Zero-point energy: 96.0 kcal/mol
Entropy at 298.15 K (vibrations below 60 cm^-1 counted as 60): 399.6 J/(mol K)
Rotational constants (GHz): 3.006, 0.558, 0.517

### O[C@@H](S)c1ccccc1, C7H8OS

Harmonic vibrations (cm^-1): 30, 108, 220, 248, 280, 310, 388, 408, 453, 512, 599, 626, 674, 707, 770, 825, 859, 926, 959, 990, 1007, 1019, 1049, 1077, 1115, 1173, 1195, 1214, 1234, 1316, 1338, 1358, 1411, 1488, 1534, 1636, 1655, 2698, 3030, 3174, 3185, 3196, 3208, 3217, 3833
Zero-point energy: 83.3 kcal/mol
Entropy at 298.15 K (vibrations below 60 cm^-1 counted as 60): 380.8 J/(mol K)
Rotational constants (GHz): 2.808, 0.899, 0.787

### O[C@@H](c1ccccc1)c1ccc(C(F)(F)F)cc1, C14H11F3O

Harmonic vibrations (cm^-1): 7, 22, 24, 38, 93, 146, 167, 222, 226, 245, 279, 338, 345, 391, 408, 409, 412, 478, 497, 556, 586, 602, 620, 628, 643, 679, 712, 742, 767, 788, 820, 858, 860, 862, 883, 937, 980, 990, 998, 1009, 1018, 1037, 1047, 1076, 1091, 1104, 1132, 1174, 1175, 1197, 1197, 1204, 1212, 1226, 1239, 1297, 1340, 1344, 1351, 1359, 1378, 1413, 1443, 1490, 1530, 1560, 1630, 1635, 1652, 1670, 3000, 3169, 3176, 3180, 3190, 3199, 3206, 3209, 3210, 3228, 3842
Zero-point energy: 137.4 kcal/mol
Entropy at 298.15 K (vibrations below 60 cm^-1 counted as 60): 518.0 J/(mol K)
Rotational constants (GHz): 0.947, 0.188, 0.177